**Conformers of CNc1ccc(N)c(C#Cn2ncnn2)n1 (computed, isolated molecules, atoms numbered as in the SMILES, hydrogens last, ±0.4 kJ/mol)**

conformer: shape, ΔE (kJ/mol)
1: C1-N2-C3-C4 168°; C5-C6-N7-H23 162°, 0.00
2: C1-N2-C3-C4 21°; C5-C6-N7-H23 162°, 1.39